## Computed proton affinities of CC(C)c1cc(N(C)C)ccn1 (gas phase, 298.15 K, machine-learned potential, ±0.02 eV)

| ion formed | atom | proton affinity (eV) |
| --- | --- | --- |
| CC(C)c1cc(N(C)C)cc[nH+]1 | N | 10.582 |
| CC(C)c1cc([NH+](C)C)ccn1 | N | 9.468 |